Computed geometry and vibrations (gas phase, Å, at the energy minimum)

C=CN(C#N)N/C(=N\OC(=O)O)c1nn[nH]n1, C6H6N8O3:

23
C=CN(C#N)N/C(=N\OC(=O)O)c1nn[nH]n1 C6H6N8O3
H -3.93 -1.31 1.42
N -2.93 -1.24 1.38
N -0.89 1.23 -1.11
H -1.31 3.12 -0.36
C -1.03 -0.94 0.72
H 1.34 1.70 0.37
N -2.90 1.29 -2.60
O 4.39 -1.21 -1.10
N -0.94 -1.29 2.02
C 0.58 2.47 0.35
N -2.16 -1.48 2.43
N -2.29 -0.90 0.28
H 0.75 3.36 0.93
C 0.13 -0.66 -0.13
O 2.24 -0.89 -0.72
C 3.46 -1.48 -0.42
C -0.55 2.35 -0.34
H 0.85 0.39 -1.69
N 1.21 -1.29 0.16
H 2.53 -2.32 0.96
C -1.96 1.24 -1.92
O 3.44 -2.30 0.61
N -0.02 0.16 -1.23

Vibrational wavenumbers, cm⁻¹: 24, 40, 42, 51, 69, 82, 97, 144, 160, 185, 208, 278, 302, 334, 349, 380, 475, 515, 543, 587, 611, 624, 640, 674, 684, 698, 714, 738, 748, 771, 783, 875, 881, 962, 981, 995, 1034, 1058, 1084, 1119, 1201, 1208, 1252, 1256, 1285, 1312, 1360, 1376, 1412, 1456, 1488, 1502, 1577, 1693, 1712, 1915, 2296, 3176, 3218, 3276, 3543, 3617, 3647
Zero-point energy: 96.2 kcal/mol
Entropy at 298.15 K (vibrations below 60 cm^-1 counted as 60): 534.7 J/(mol K)
Rotational constants (GHz): 0.638, 0.340, 0.260

CC1(Br)CN(CC(=O)[C@@]2(NN)CCCSC2)C1, C11H20BrN3OS:

37
CC1(Br)CN(CC(=O)[C@@]2(NN)CCCSC2)C1 C11H20BrN3OS
H 1.12 0.72 -0.81
H -2.82 2.92 2.70
C -0.58 -0.12 0.17
H -2.48 0.39 2.04
H 2.00 -3.77 -2.79
H -1.12 4.25 1.49
C 0.64 -2.26 -3.44
C 0.62 -0.24 -0.73
H -1.80 2.17 0.40
H 1.33 -0.91 -0.21
H -1.27 -0.64 2.77
H 2.25 -0.55 2.34
C -1.48 0.38 2.45
C 1.39 -1.01 -2.95
S -1.40 1.43 3.91
N 0.26 -0.72 -2.04
C -0.21 -2.11 -2.17
H 0.17 3.46 2.36
H 1.01 -0.48 3.39
H -1.29 -2.22 -2.25
C 1.41 -3.53 -3.67
H -0.10 2.50 0.09
H 2.30 -1.31 -2.41
H 0.99 1.54 2.56
C -0.83 3.30 1.95
H -1.77 3.76 3.85
O -1.62 -0.70 -0.07
N 0.91 0.82 1.84
C -1.79 2.99 3.08
H 2.08 -3.43 -4.52
C -0.81 2.22 0.87
N 1.25 -0.45 2.40
H 1.63 -0.23 -3.67
C -0.47 0.82 1.38
H 0.17 -2.76 -1.38
H 0.73 -4.36 -3.87
Br -0.41 -1.85 -5.04

Vibrational wavenumbers, cm⁻¹: 18, 32, 48, 70, 96, 113, 136, 157, 165, 192, 235, 244, 268, 284, 291, 303, 305, 310, 336, 344, 379, 390, 416, 461, 490, 512, 538, 596, 648, 686, 710, 748, 803, 817, 835, 847, 851, 871, 899, 937, 956, 974, 983, 988, 998, 1001, 1034, 1066, 1096, 1103, 1105, 1127, 1145, 1159, 1175, 1184, 1198, 1217, 1225, 1226, 1258, 1267, 1291, 1296, 1300, 1322, 1324, 1334, 1356, 1383, 1388, 1406, 1418, 1461, 1466, 1469, 1484, 1488, 1494, 1494, 1498, 1515, 1528, 1672, 1770, 2924, 2960, 2972, 3034, 3035, 3038, 3040, 3076, 3077, 3086, 3093, 3104, 3112, 3114, 3130, 3132, 3144, 3447, 3486, 3569
Zero-point energy: 196.7 kcal/mol
Entropy at 298.15 K (vibrations below 60 cm^-1 counted as 60): 574.8 J/(mol K)
Rotational constants (GHz): 0.918, 0.117, 0.113